## Enthalpies of isomers (computed, gas phase, 298.15 K)

### C10H11NOS (±1 kJ/mol)

isomer	relative enthalpy (kJ/mol)
Cc1ccc(CC(=O)/N=C/S)cc1	2.1
Cc1ccc(CC(=O)/N=C\S)cc1	0.0

### C11H13Cl (±0.9 kJ/mol)

isomer	relative enthalpy (kJ/mol)
CCC/C=C/c1cccc(Cl)c1	0.0
CCC/C=C\c1cccc(Cl)c1	7.3

### C12H12F2O (±3 kJ/mol)

isomer	relative enthalpy (kJ/mol)
COc1ccc(/C=C/C=C/C(F)F)cc1	133.8
C#CC(F)(F)c1ccc(C)cc1OCC	221.5
O=C(/C=C/C(F)F)CCc1ccccc1	70.9
C=CO[C@H](/C=C/c1ccc(F)cc1)CF	181.6
O=C1[C@H](c2ccccc2)CC[C@H]1C(F)F	0.0
C=C(CO/C=C/C(F)F)c1ccccc1	154.5
Cc1ccc(/C=C/[C@H](C=O)C(F)F)cc1	78.4
C=C(CO/C=C/CF)c1ccc(F)cc1	186.6
O=C1[C@H](CF)CC[C@@H]1c1ccc(F)cc1	30.4
O=C(CF)[C@H]1C[C@H](F)Cc2ccccc21	20.1

### C6H10N2OS (±0.8 kJ/mol)

isomer	relative enthalpy (kJ/mol)
C=C[C@](N)(C#N)C[S@](C)=O	0.0
C=C[C@](N)(C#N)C[S@@](C)=O	3.9

### C6H7NO3 (±1.9 kJ/mol)

isomer	relative enthalpy (kJ/mol)
C#C[C@H]1CO[C@H]([N+](=O)[O-])C1	451.9
N#C[C@H](C=O)CCC(=O)O	3.7
COc1nc(C(C)=O)co1	70.4
CC(=O)NC1=C[C@H]1C(=O)O	129.3
CC(=O)C(=C=O)CC(N)=O	0.0
C#CO[C@H]1CCN1C(=O)O	247.2

### C12H10N4O3 (±3 kJ/mol)

isomer	relative enthalpy (kJ/mol)
CCOc1ccccc1C#Cc1nnn(C(=O)O)n1	163.7
O=[N+]([O-])[C@]1(COc2cccnn2)Cc2cnccc21	389.9
NNc1cc2cc(OC(=O)n3ccnc3)ccc2o1	0.0

### C12H24F3NO2Si (±3 kJ/mol)

isomer	relative enthalpy (kJ/mol)
C[Si](C)(C)C(F)(F)[C@]1(O)CCCN(CCO)[C@H](F)C1	17.6
CN[C@H]1CC[C@H](OC(F)(F)F)[C@H]1OCC[Si](C)(C)C	0.0

### C16H18N2 (±1.2 kJ/mol)

isomer	relative enthalpy (kJ/mol)
CN(/C=C\c1ccccc1)Cc1ccc(N)cc1	17.8
CN(/C=C/c1ccccc1)Cc1ccc(N)cc1	0.0